# Computed heats of reaction (gas phase, 298.15 K, ±3 kJ/mol)

reaction,type,reaction enthalpy (kJ/mol),Gibbs energy of reaction (kJ/mol)
C[Si](C)(C)c1cccnc1S(C)(=O)=O + O[N+](=O)[O-] ⇌ C[Si](C)(C)c1cc([N+](=O)[O-])cnc1S(C)(=O)=O + O,nitration of the aromatic ring with nitric acid,-114,-108
CC(C)(CC#CCO)n1nnc(Br)n1 + [H][H] ⇌ CC(C)(CC=CCO)n1nnc(Br)n1,hydrogenation of the C#C bond to C=C,-171,-131
C=CCC=Cc1cccc(C(=O)OC)c1 + Br ⇌ C=CCC(Br)Cc1cccc(C(=O)OC)c1,addition of hydrogen bromide to the C=C bond,-68,-18
CC(=O)OC1CC(c2ccccc2)OC1=O + O[N+](=O)[O-] ⇌ CC(=O)OC1CC(c2ccc([N+](=O)[O-])cc2)OC1=O + O,nitration of the aromatic ring with nitric acid,-126,-119
OCc1ccc(CO)nn1 + ClCl ⇌ OCc1ccc(C(O)Cl)nn1 + Cl,chlorination of a saturated carbon,-137,-135
CC(=O)NC=CC1CC1OC(C)=O + Br ⇌ CC(=O)NC(Br)CC1CC1OC(C)=O,addition of hydrogen bromide to the C=C bond,-51,-5
CCc1cc(C(F)(F)F)nc(S(C)(=O)=O)c1 + O[N+](=O)[O-] ⇌ CCc1cc(S(C)(=O)=O)nc(C(F)(F)F)c1[N+](=O)[O-] + O,nitration of the aromatic ring with nitric acid,-77,-70
CC(=O)NCC(C)CC1CC1 + C ⇌ CC(C)CC1CC1 + CNC(C)=O,exchange of groups with methane,21,8
CC(=O)CCC(=O)CBr + CO ⇌ COC(C)(O)CCC(=O)CBr,addition of methanol to the carbonyl group,-33,28
CNC1CCC(SCC(C(=O)OC)N(C)Cc2nnon2)C1 + ClCl ⇌ CNC1CCC(SCC(Cl)(C(=O)OC)N(C)Cc2nnon2)C1 + Cl,chlorination of a saturated carbon,-123,-120
CC(=O)c1cc2ccccc2[nH]1 + [H][H] ⇌ CC(O)c1cc2ccccc2[nH]1,hydrogenation of the C=O bond,-39,-1
COc1ccc2ccc(N(C)C)cc2n1 + O[N+](=O)[O-] ⇌ COc1ccc2cc([N+](=O)[O-])c(N(C)C)cc2n1 + O,nitration of the aromatic ring with nitric acid,-105,-98